# Tautomers, computed (gas phase, 298.15 K, machine-learned potential, ±0.4 kcal/mol)

| tautomer A | tautomer B | ΔH (A to B) (kcal/mol) | ΔG (A to B) (kcal/mol) | B at equilibrium (%) |
| --- | --- | --- | --- | --- |
| CC(=O)CC(C)CCO | C=C(O)CC(C)CCO | 14.4 | 14.0 | <1 |
| CC(=O)CC(C)CCO | CC(O)=CC(C)CCO | 11.0 | 10.9 | <1 |
| CC(CBr)CC(=O)O | CC(C=C(O)O)CBr | 24.8 | 24.8 | <1 |
| CC(CBr)CC(N)=O | CC(C=C(N)O)CBr | 23.6 | 23.6 | <1 |
| CC(CBr)CC(N)=O | CC(CBr)CC(=N)O | 11.9 | 12.2 | <1 |
| CC(CBr)CC=O | CC(C=CO)CBr | 9.5 | 9.1 | <1 |
| CC(CBr)C[N+](=O)[O-] | CC(C=[N+]([O-])O)CBr | 11.7 | 11.3 | <1 |
| CC(CC#N)CC(N)=O | CC(CC#N)CC(=N)O | 13.6 | 13.7 | <1 |
| CC(CC#N)CC(N)=O | CC(C=C(N)O)CC#N | 24.6 | 24.7 | <1 |
| CC(CC#N)C[N+](=O)[O-] | CC(C=[N+]([O-])O)CC#N | 10.7 | 10.5 | <1 |
| CC(CC=O)CC(N)=O | CC(C=CO)CC(=N)O | 18.0 | 18.6 | <1 |
| CC(CC=O)CC(N)=O | CC(C=CO)CC(N)=O | 9.3 | 9.0 | <1 |
| CC(CC=O)CC(N)=O | CC(C=C(N)O)CC=O | 20.1 | 20.3 | <1 |
| CC(CC=O)CC(N)=O | CC(CC=O)CC(=N)O | 12.2 | 11.9 | <1 |